# Geometry (calculated, gas phase, Å, at the energy minimum)

## CC(=O)NCOC(=S)Cc1ccccc1, C11H13NO2S

Rotational constants (GHz): 0.645, 0.505, 0.353

28
C11H13NO2S
H -0.067 -2.641 0.195
H 1.994 -0.987 -1.066
H 0.497 1.765 2.865
H 1.171 2.021 -2.023
H 2.675 2.498 1.961
O -2.156 -0.741 0.044
C 1.028 1.975 -0.952
C -1.720 1.010 1.498
H -1.787 1.226 2.559
S -1.315 -1.578 2.410
N -0.569 -2.364 -0.631
C 0.644 1.833 1.795
C -1.947 -2.078 -0.471
H -2.401 -2.789 0.212
O -0.419 -1.236 -2.592
C -1.773 -0.480 1.289
H -1.000 1.302 -1.119
H 2.064 -1.956 -2.541
H 3.022 2.625 -0.487
H 1.942 -2.754 -0.954
C 0.136 -1.792 -1.667
C -0.403 1.505 0.937
H -2.556 1.471 0.972
C -0.202 1.576 -0.443
H -2.433 -2.060 -1.438
C 1.632 -1.897 -1.548
C 1.873 2.239 1.285
C 2.067 2.310 -0.090

## CC(=O)OCC(=S)OCC1CC1, C8H12O3S

Rotational constants (GHz): 0.850, 0.688, 0.425

24
C8H12O3S
H -0.614 1.718 2.099
C 1.685 -1.821 -1.903
C -0.814 0.988 1.315
O 0.267 0.056 -2.425
S -0.031 3.484 -0.114
C 1.812 1.760 -1.178
O 0.335 0.929 0.445
H 2.731 -1.918 -2.183
H -3.246 -0.110 1.834
H -2.667 -1.450 2.921
C -1.044 -0.386 1.841
H -1.921 -1.069 -0.072
H 1.052 -2.391 -2.574
H -1.663 1.341 0.728
H 2.694 2.267 -0.796
H -0.304 -0.750 2.540
O 2.174 0.389 -1.285
C -2.466 -0.819 2.070
H 1.548 2.168 -2.150
C 1.270 -0.383 -1.927
C -1.678 -1.396 0.929
H -1.351 -2.421 1.008
H 1.574 -2.195 -0.886
C 0.655 2.012 -0.234